Geometry, computed (isolated molecules, Å, at the energy minimum)

FC(F)(F)OCn1ncnn1, C3H3F3N4O:

14
C3H3F3N4O
F -1.0125 -1.5315 1.9937
C -0.7572 -1.8371 0.7215
F 0.5645 -1.8498 0.5743
F -1.2190 -3.0445 0.4727
O -1.3609 -0.9840 -0.1387
C -1.1874 0.3980 0.1014
N 0.1330 0.8580 -0.2361
N 0.5757 0.9684 -1.4816
C 1.8246 1.3452 -1.2721
N 2.1263 1.4601 0.0434
N 1.0409 1.1410 0.6894
H -1.3503 0.6482 1.1452
H -1.9012 0.8855 -0.5502
H 2.5235 1.5425 -2.0628

Rotational constants (GHz): 2.655, 0.727, 0.708

O=C(CO)OO[N+](=O)[O-], C2H3NO6:

12
C2H3NO6
O 0.5239 -0.1763 -1.2653
C -0.0959 -0.4236 -0.2796
C -1.5824 -0.6621 -0.2062
O -2.1113 -0.8494 -1.4860
O 0.4366 -0.4867 0.9900
O 1.8208 -0.2410 0.9612
N 2.0389 1.2393 0.9094
O 3.2037 1.4654 0.9286
O 1.0680 1.9202 0.8598
H -2.0191 0.2060 0.2983
H -1.7835 -1.5410 0.4042
H -1.4998 -0.4508 -2.1145

Rotational constants (GHz): 4.661, 0.884, 0.872